# Dumbbell cut from diamond, C35H44, heated, 1.5 ps at each temperature, calculated

temperature (K),bonds left from before heating,pieces,outcome
300,100%,1,holds its shape
700,100%,1,holds its shape
1100,100%,1,holds its shape
1600,100%,1,holds its shape
2200,100%,1,holds its shape

---

# Octopus cut from different solids and heated, 1.5 ps at each temperature

| cut from | atoms | 300 K | 700 K | 1100 K | 1600 K | 2200 K |
| --- | --- | --- | --- | --- | --- | --- |
| copper | Cu70 | loses its shape without heat | loses its shape without heat | loses its shape without heat | loses its shape without heat | loses its shape without heat |
| silicon | H52Si54 | holds its shape | holds its shape | holds its shape | holds its shape | holds its shape |
| calcium oxide | Ca16O16 | bends but holds | bends but holds | bends but holds | bends but holds | bends but holds |
| germanium | Ge18H26 | holds its shape | holds its shape | holds its shape | holds its shape | holds its shape |
| germanium | Ge32H32 | holds its shape | holds its shape | holds its shape | holds its shape | holds its shape |
| gold | Au38 | loses its shape without heat | loses its shape without heat | loses its shape without heat | loses its shape without heat | loses its shape without heat |
| germanium | Ge42H48 | holds its shape | holds its shape | holds its shape | holds its shape | holds its shape |
| table salt | Na22Cl22 | loses its shape without heat | loses its shape without heat | loses its shape without heat | loses its shape without heat | loses its shape without heat |
| germanium | Ge17H28 | holds its shape | holds its shape | holds its shape | holds its shape | holds its shape |
| silicon | H18Si13 | holds its shape | holds its shape | holds its shape | holds its shape | holds its shape |
| silicon carbide | C28H52Si25 | holds its shape | holds its shape | holds its shape | holds its shape | holds its shape |
| magnesium oxide | Mg25O25 | bends but holds | bends but holds | bends but holds | bends but holds | bends but holds |
| silver | Ag52 | loses its shape without heat | loses its shape without heat | loses its shape without heat | loses its shape without heat | loses its shape without heat |
| diamond | C23H26 | holds its shape | holds its shape | holds its shape | holds its shape | holds its shape |
| silicon | H26Si21 | holds its shape | holds its shape | holds its shape | holds its shape | holds its shape |
| silicon | H40Si36 | holds its shape | holds its shape | holds its shape | holds its shape | holds its shape |
| copper | Cu68 | loses its shape without heat | loses its shape without heat | loses its shape without heat | loses its shape without heat | loses its shape without heat |
| copper chloride | Cu22Cl22 | loses its shape without heat | loses its shape without heat | loses its shape without heat | loses its shape without heat | loses its shape without heat |
| germanium | Ge38H46 | holds its shape | holds its shape | holds its shape | holds its shape | loses a piece |
| table salt | Na26Cl26 | loses its shape without heat | loses its shape without heat | loses its shape without heat | loses its shape without heat | loses its shape without heat |
| calcium oxide | Ca22O22 | loses its shape without heat | loses its shape without heat | loses its shape without heat | loses its shape without heat | loses its shape without heat |
| germanium | Ge28H32 | holds its shape | holds its shape | holds its shape | bends but holds | holds its shape |
| diamond | C29H36 | holds its shape | holds its shape | holds its shape | holds its shape | holds its shape |
| germanium | Ge37H38 | holds its shape | holds its shape | holds its shape | holds its shape | breaks up |
| diamond | C45H54 | holds its shape | holds its shape | holds its shape | holds its shape | holds its shape |
| silicon | H80Si75 | holds its shape | holds its shape | holds its shape | holds its shape | holds its shape |
| lithium fluoride | Li16F16 | loses its shape without heat | loses its shape without heat | loses its shape without heat | loses its shape without heat | loses its shape without heat |
| copper | Cu64 | loses its shape without heat | loses its shape without heat | loses its shape without heat | loses its shape without heat | loses its shape without heat |
| silicon carbide | C11H26Si10 | holds its shape | holds its shape | holds its shape | holds its shape | holds its shape |
| zinc oxide | Zn18O18 | bends but holds | bends but holds | rearranges | rearranges | loses its order and draws into a ball |
| copper | Cu62 | loses its shape without heat | loses its shape without heat | loses its shape without heat | loses its shape without heat | loses its shape without heat |